## Calculated reaction thermochemistry (gas phase, 298.15 K, ±4 kJ/mol)

reaction: type | heat of reaction (kJ/mol) | Gibbs energy of reaction (kJ/mol)
COc1cc(CCO)nc(Cl)n1 + chlorine, ClCl -> COc1nc(Cl)nc(CCO)c1Cl + hydrogen chloride, Cl: chlorination of the aromatic ring | -109 | -106
COc1cc(CCO)nc(Cl)n1 + methane, C -> CCc1cc(OC)nc(Cl)n1 + methanol, CO: exchange of groups with methane | 32 | 20
COc1cc(CCO)nc(Cl)n1 -> C=Cc1cc(OC)nc(Cl)n1 + water, O: loss of water | 37 | -11
COc1cc(CN)cc(Br)c1C=NO + chlorine, ClCl -> NCc1cc(Br)c(C=NO)c(OCCl)c1 + hydrogen chloride, Cl: chlorination of a saturated carbon | -125 | -122
COc1cc(CN)cc(Br)c1C=NO + nitric acid, O[N+](=O)[O-] -> COc1cc(CN)c([N+](=O)[O-])c(Br)c1C=NO + water, O: nitration of the aromatic ring with nitric acid | -98 | -90
COc1cc(CN)cc(Br)c1C=NO + hydrogen, [H][H] -> COc1cc(CN)cc(Br)c1CNO: hydrogenation of the C=N bond | -69 | -32
COc1cc(CN)cc(Br)c1C=NO + hydrogen chloride, Cl -> COc1cc(CN)cc(Cl)c1C=NO + hydrogen bromide, Br: exchange of bromine for chlorine | 4 | 4
COc1cc(CNc2nnc[nH]2)cc(N)c1C(C)C + methane, C -> propane, CCC + COc1cc(CNc2nnc[nH]2)cc(N)c1C: exchange of groups with methane | 3 | -6
COc1cc(CNc2nnc[nH]2)cc(N)c1C(C)C + nitric acid, O[N+](=O)[O-] -> COc1c(C(C)C)c(N)cc(CNc2nnc[nH]2)c1[N+](=O)[O-] + water, O: nitration of the aromatic ring with nitric acid | -104 | -96
COc1cc(CNc2nnc[nH]2)cc(N)c1C(C)C + chlorine, ClCl -> COc1cc(CNc2nnc[nH]2)c(Cl)c(N)c1C(C)C + hydrogen chloride, Cl: chlorination of the aromatic ring | -123 | -120
COc1cc(CNc2nnc[nH]2)cc(N)c1C(C)C + chlorine, ClCl -> COc1cc(CNc2nnc[nH]2)cc(N)c1C(C)(C)Cl + hydrogen chloride, Cl: chlorination of a saturated carbon | -106 | -98